# Bonds broken and formed, calculated (isolated molecules, 298.15 K, bond dissociation enthalpies in kcal/mol, from a machine-learned potential, ±0.4 kcal/mol)

CC(=O)OOCS + [H][H] -> CC(=O)OO + CS; broken O-C in CC(=O)OOCS 69.7, H-H in [H][H] 104.1; formed O-H in CC(=O)OO 96.5, C-H in CS 94.8; ΔH 173.8 - 191.3 = -17.5 kcal/mol